# Electron affinities of radicals (calculated, gas phase, 298.15 K, ±0.4 kcal/mol)

{"radical": "NC[CH]C(N)=O", "anion": "NC[CH-]C(N)=O", "electron_affinity_kcal_per_mol": 37.6}
{"radical": "[NH]C(=O)CCN", "anion": "[NH-]C(=O)CCN", "electron_affinity_kcal_per_mol": 68.7}
{"radical": "[CH2]C(=O)CN(C)C", "anion": "[CH2-]C(=O)CN(C)C", "electron_affinity_kcal_per_mol": 43.4}
{"radical": "CC(=O)[CH]N(C)C", "anion": "CC(=O)[CH-]N(C)C", "electron_affinity_kcal_per_mol": 26.6}